Conformers, calculated (gas phase, atoms numbered as in the SMILES, hydrogens last, ±0.4 kJ/mol):

**C/N=N/CC(=O)O**

conformer  shape                                                                                 energy above the lowest (kJ/mol)
1          N2-N3-C4-C5 115°; N3-C4-C5-O6 -21°; C4-C5-O7-H13 177°                                 0.00
2          N2-N3-C4-C5 122°; N3-C4-C5-O6 143°; C4-C5-O7-H13 -178°                                1.57
3          N2-N3-C4-C5 -145°; N3-C4-C5-O6 167°; C4-C5-O7-H13 3°; hydrogen bond O7-H···N3 2.01 Å  2.27
4          N2-N3-C4-C5 179°; N3-C4-C5-O6 1°; C4-C5-O7-H13 0°                                     30.84

**C/N=N/CC(C)=O**

conformer  shape                                 energy above the lowest (kJ/mol)
1          N2-N3-C4-C5 127°; N3-C4-C5-C6 27°     0.00
2          N2-N3-C4-C5 115°; N3-C4-C5-C6 -35°    0.06
3          N2-N3-C4-C5 -104°; N3-C4-C5-C6 -163°  2.69

**C/N=N/CC(N)=O**

conformer  shape                                                energy above the lowest (kJ/mol)
1          N2-N3-C4-C5 138°; N3-C4-C5-N6 14°; C4-C5-N6-H13 0°   0.00
2          N2-N3-C4-C5 86°; N3-C4-C5-N6 -50°; C4-C5-N6-H13 -6°  8.04

**C/N=N/C[C@@H]1CO1**

conformer  shape                                energy above the lowest (kJ/mol)
1          N2-N3-C4-C5 121°; N3-C4-C5-C6 -99°   0.00
2          N2-N3-C4-C5 -114°; N3-C4-C5-C6 -88°  0.71
3          N2-N3-C4-C5 121°; N3-C4-C5-C6 151°   1.89

**C/N=N/CCC#N**

conformer  shape                               energy above the lowest (kJ/mol)
1          N2-N3-C4-C5 123°; N3-C4-C5-C6 -65°  0.00
2          N2-N3-C4-C5 123°; N3-C4-C5-C6 176°  0.25
3          N2-N3-C4-C5 125°; N3-C4-C5-C6 64°   3.16

**C/N=N/CCC(=O)O**

conformer  shape                                                                    energy above the lowest (kJ/mol)
1          N2-N3-C4-C5 119°; N3-C4-C5-C6 171°; C4-C5-C6-O7 -5°; C5-C6-O8-H16 179°   0.00
2          N2-N3-C4-C5 -140°; N3-C4-C5-C6 69°; C4-C5-C6-O7 14°; C5-C6-O8-H16 -179°  1.17
3          N2-N3-C4-C5 133°; N3-C4-C5-C6 69°; C4-C5-C6-O7 31°; C5-C6-O8-H16 -178°   1.35
4          N2-N3-C4-C5 121°; N3-C4-C5-C6 -65°; C4-C5-C6-O7 122°; C5-C6-O8-H16 179°  4.20